**Computed conformers (isolated molecules, atoms numbered as in the SMILES, hydrogens last, ±0.1 kcal/mol)**

FC(F)(F)O/C=C\OCc1cccs1:

conformer: shape | ΔE (kcal/mol)
1: F1-C2-O5-C6 60°; C2-O5-C6-C7 -155°; C6-C7-O8-C9 162°; C7-O8-C9-C10 -64°; O8-C9-C10-C11 124° | 0.00
2: F1-C2-O5-C6 -60°; C2-O5-C6-C7 -176°; C6-C7-O8-C9 176°; C7-O8-C9-C10 -63°; O8-C9-C10-C11 120° | 0.02
3: F1-C2-O5-C6 58°; C2-O5-C6-C7 -157°; C6-C7-O8-C9 22°; C7-O8-C9-C10 64°; O8-C9-C10-C11 -132° | 0.03
4: F1-C2-O5-C6 59°; C2-O5-C6-C7 178°; C6-C7-O8-C9 167°; C7-O8-C9-C10 -64°; O8-C9-C10-C11 120° | 0.05

COC[C@@H](C)CCN:

1: C1-O2-C3-C4 179°; O2-C3-C4-C5 161°; C3-C4-C6-C7 56°; C4-C6-C7-N8 57°; C6-C7-N8-H22 165° | 0.00
2: C1-O2-C3-C4 -179°; O2-C3-C4-C5 62°; C3-C4-C6-C7 174°; C4-C6-C7-N8 -177°; C6-C7-N8-H22 64° | 0.73

C=C(C#N)/C=C\C(=O)O:

1: C1-C2-C5-C6 34°; C5-C6-C7-O8 -19°; C6-C7-O9-H14 -180° | 0.00
2: C1-C2-C5-C6 -161°; C5-C6-C7-O8 -140°; C6-C7-O9-H14 -176° | 0.57
3: C1-C2-C5-C6 49°; C5-C6-C7-O8 -160°; C6-C7-O9-H14 178° | 1.55
4: C1-C2-C5-C6 -180°; C5-C6-C7-O8 180°; C6-C7-O9-H14 -180° | 2.57
5: C1-C2-C5-C6 40°; C5-C6-C7-O8 -130°; C6-C7-O9-H14 -1° | 4.90

CSCC(=O)NCOC(C)=O:

1: C1-S2-C3-C4 -63°; S2-C3-C4-O5 145°; C3-C4-N6-C7 173°; C4-N6-C7-O8 -83°; N6-C7-O8-C9 177° | 0.00
2: C1-S2-C3-C4 -68°; S2-C3-C4-O5 155°; C3-C4-N6-C7 -173°; C4-N6-C7-O8 88°; N6-C7-O8-C9 -177° | 0.52
3: C1-S2-C3-C4 -168°; S2-C3-C4-O5 -146°; C3-C4-N6-C7 175°; C4-N6-C7-O8 -93°; N6-C7-O8-C9 -70° | 0.56
4: C1-S2-C3-C4 -75°; S2-C3-C4-O5 -86°; C3-C4-N6-C7 176°; C4-N6-C7-O8 -90°; N6-C7-O8-C9 -67° | 1.21
5: C1-S2-C3-C4 -61°; S2-C3-C4-O5 100°; C3-C4-N6-C7 -9°; C4-N6-C7-O8 -76°; N6-C7-O8-C9 -177° | 2.97

CC(C)(C)c1cnc(NC(=O)[C@@H]2CO[C@H]3CNCC[C@@H]32)[nH]1:

1: C1-C2-C5-C6 124°; N7-C8-N9-C10 180°; C8-N9-C10-O11 2°; N9-C10-C12-C13 -146°; O14 on C15 equatorial; C12 on C20 equatorial; hydrogen bond N21-H···O11 2.05 Å | 0.00
2: C1-C2-C5-C6 0°; N7-C8-N9-C10 180°; C8-N9-C10-O11 1°; N9-C10-C12-C13 -148°; O14 on C15 equatorial; C12 on C20 equatorial; hydrogen bond N21-H···O11 2.04 Å | 0.03
3: C1-C2-C5-C6 -2°; N7-C8-N9-C10 176°; C8-N9-C10-O11 4°; N9-C10-C12-C13 -152°; O14 on C15 equatorial; C12 on C20 equatorial; hydrogen bond N21-H···O11 2.06 Å | 0.04
4: C1-C2-C5-C6 119°; N7-C8-N9-C10 -179°; C8-N9-C10-O11 -2°; N9-C10-C12-C13 24°; O14 on C15 equatorial; C12 on C20 equatorial; hydrogen bond N21-H···O11 2.03 Å | 1.06

CC(C)(C)c1cnc(NC(=O)[C@@H]2CO[C@H]3CNCC[C@H]32)[nH]1:

1: C1-C2-C5-C6 0°; N7-C8-N9-C10 177°; C8-N9-C10-O11 4°; N9-C10-C12-C13 -148°; O14 on C15 axial; C12 on C20 equatorial; hydrogen bond N21-H···O11 2.05 Å | 0.00
2: C1-C2-C5-C6 122°; N7-C8-N9-C10 -180°; C8-N9-C10-O11 1°; N9-C10-C12-C13 -138°; O14 on C15 axial; C12 on C20 equatorial; hydrogen bond N21-H···O11 2.06 Å | 0.00
3: C1-C2-C5-C6 118°; N7-C8-N9-C10 179°; C8-N9-C10-O11 1°; N9-C10-C12-C13 -124°; hydrogen bond N21-H···O11 2.05 Å | 3.10
4: C1-C2-C5-C6 123°; N7-C8-N9-C10 -178°; C8-N9-C10-O11 0°; N9-C10-C12-C13 40°; hydrogen bond N9-H···O14 2.05 Å; hydrogen bond N21-H···O11 2.04 Å | 3.22
5: C1-C2-C5-C6 1°; N7-C8-N9-C10 -178°; C8-N9-C10-O11 0°; N9-C10-C12-C13 54°; hydrogen bond N21-H···O11 2.05 Å | 4.90